Bond lengths and angles (computed, gas phase, atoms numbered as in the SMILES, hydrogens last)

**N#Cc1ccc(C/C(=N\O)C(N)=O)cc1**

bond: length (Å)
N1#C2: 1.158
C2-C3: 1.434
C3:C4: 1.396
C4:C5: 1.387
C5:C6: 1.396
C6-C7: 1.512
C7-C8: 1.499
C8=N9: 1.279
N9-O10: 1.391
C8-C11: 1.506
C11-N12: 1.347
C11=O13: 1.219
C6:C14: 1.394
C14:C15: 1.387
C15:C3: 1.395

angle: value (degrees)
N1-C2-C3: 179.7
C2-C3-C4: 120.1
C2-C3-C15: 119.8
C4-C3-C15: 120.2
C3-C4-C5: 119.7
C4-C5-C6: 120.5
C5-C6-C7: 120.2
C5-C6-C14: 119.3
C7-C6-C14: 120.5
C6-C7-C8: 111.0
C7-C8-N9: 126.1
C7-C8-C11: 118.0
N9-C8-C11: 115.9
C8-N9-O10: 112.3

**COCC(=O)NCOc1ccccc1**

bond: length (Å)
C1-O2: 1.420
O2-C3: 1.407
C3-C4: 1.522
C4=O5: 1.218
C4-N6: 1.356
N6-C7: 1.433
C7-O8: 1.413
O8-C9: 1.371
C9:C10: 1.394
C10:C11: 1.386
C11:C12: 1.393
C12:C13: 1.387
C13:C14: 1.395
C14:C9: 1.391

angle: value (degrees)
C1-O2-C3: 111.8
O2-C3-C4: 113.6
C3-C4-O5: 121.4
C3-C4-N6: 114.0
O5-C4-N6: 124.6
C4-N6-C7: 123.7
N6-C7-O8: 111.8
C7-O8-C9: 118.3
O8-C9-C10: 115.1
O8-C9-C14: 124.5
C10-C9-C14: 120.4
C9-C10-C11: 119.9
C10-C11-C12: 120.4
C11-C12-C13: 119.2